# Computed tautomers (isolated molecules, 298.15 K, ±0.4 kcal/mol)

| tautomer A | tautomer B | ΔH (A to B) (kcal/mol) | ΔG (A to B) (kcal/mol) |
| --- | --- | --- | --- |
| N#CCOC(=O)C(N)N | N#CCOC(O)=C(N)N | 20.5 | 20.6 |
| N#CCOC(=O)C(N)N | N#CCOC(O)C(=N)N | 5.6 | 6.1 |